# Computed enthalpies of homolysis of COc1ccc2ccccc2n1 (isolated molecules, 298.15 K, from a machine-learned potential, ±2 kJ/mol)

bond	radicals formed	enthalpy of homolysis (kJ/mol)
C-O	[CH3] + [O]c1ccc2ccccc2n1	311
C-O	C[O] + [c]1ccc2ccccc2n1	439
C-H	[CH2]Oc1ccc2ccccc2n1 + [H]	412
C-H	COc1[c]cc2ccccc2n1 + [H]	479
C-H	COc1c[c]c2ccccc2n1 + [H]	472
C-H	COc1ccc2[c]cccc2n1 + [H]	472
C-H	COc1ccc2c[c]ccc2n1 + [H]	474
C-H	COc1ccc2cc[c]cc2n1 + [H]	471
C-H	COc1ccc2ccc[c]c2n1 + [H]	480